Conformers, computed (isolated molecules, atoms numbered as in the SMILES, hydrogens last, ±0.1 kcal/mol)

CP(C)NN[C@@]1(C(=O)Nc2nnno2)C[C@]1(F)[Si](C)(C)CB(O)O

conformer: shape | relative energy (kcal/mol)
1: C1-P2-N4-N5 -151°; P2-N4-N5-C6 -158°; N4-N5-C6-C7 67°; N5-C6-C7-O8 148°; C6-C7-N9-C10 -166°; hydrogen bond O23-H···N11 1.99 Å | 0.00
2: C1-P2-N4-N5 176°; P2-N4-N5-C6 70°; N4-N5-C6-C7 66°; N5-C6-C7-O8 -166°; C6-C7-N9-C10 -178° | 5.38

CP(C)NN[C@@]1(C(F)F)CS[C@@H](C(=O)Oc2ncno2)[C@@H]1/C=N/O

1: C1-P2-N4-N5 60°; P2-N4-N5-C6 -142°; N4-N5-C6-C7 72°; N5-C6-C7-F8 -83°; S11-C12-C13-O14 112°; hydrogen bond N4-H···O14 2.11 Å | 0.00
2: C1-P2-N4-N5 -176°; P2-N4-N5-C6 103°; N4-N5-C6-C7 -80°; N5-C6-C7-F8 180°; S11-C12-C13-O14 -18° | 1.30
3: C1-P2-N4-N5 178°; P2-N4-N5-C6 138°; N4-N5-C6-C7 44°; N5-C6-C7-F8 50°; S11-C12-C13-O14 -5° | 2.52
4: C1-P2-N4-N5 -79°; P2-N4-N5-C6 -136°; N4-N5-C6-C7 -51°; N5-C6-C7-F8 -41°; S11-C12-C13-O14 -104° | 4.67
5: C1-P2-N4-N5 -178°; P2-N4-N5-C6 103°; N4-N5-C6-C7 -68°; N5-C6-C7-F8 -59°; S11-C12-C13-O14 99° | 4.84